Isomers (computed, gas phase, 298.15 K):

C7H13NO3 (±0.9 kJ/mol):

{"isomer": "CO[C@H]1C[C@@H](N(C)C)C(=O)O1", "relative_enthalpy_kj_per_mol": 4}
{"isomer": "CO[C@H]1C[C@H](N(C)C)C(=O)O1", "relative_enthalpy_kj_per_mol": 0}

C10H16O2 (±0.9 kJ/mol):

{"isomer": "C=C(CCO)CO/C=C/C1CC1", "relative_enthalpy_kj_per_mol": 7}
{"isomer": "C=C(CCO)CO/C=C\\C1CC1", "relative_enthalpy_kj_per_mol": 0}

C17H34BNO3 (±1.3 kJ/mol):

{"isomer": "CO[C@H]1C[C@]1(CCC[C@@H]1CCC[C@@]1(C)N)B(O)OC(C)(C)C", "relative_enthalpy_kj_per_mol": 22}
{"isomer": "CO[C@H]1C[C@]1(CCC[C@@H]1CCC[C@]1(C)N)B(O)OC(C)(C)C", "relative_enthalpy_kj_per_mol": 15}
{"isomer": "CO[C@H]1C[C@]1(CCC[C@H]1CCC[C@]1(C)N)B(O)OC(C)(C)C", "relative_enthalpy_kj_per_mol": 9}
{"isomer": "CO[C@H]1C[C@@]1(CCC[C@H]1CCC[C@]1(C)N)B(O)OC(C)(C)C", "relative_enthalpy_kj_per_mol": 0}

C10H14O3 (±1 kJ/mol):

{"isomer": "C=C[C@H]1C[C@@H](OC(C)=O)CCC1=O", "relative_enthalpy_kj_per_mol": 1}
{"isomer": "C=C[C@H]1C[C@H](OC(C)=O)CCC1=O", "relative_enthalpy_kj_per_mol": 0}

C8H13NO3 (±2 kJ/mol):

{"isomer": "O=[N+]([O-])[C@H]1CCC[C@H](C2CC2)O1", "relative_enthalpy_kj_per_mol": 384}
{"isomer": "CC(=O)N[C@H]1CCC[C@@H](C=O)O1", "relative_enthalpy_kj_per_mol": 37}
{"isomer": "CC(=O)[C@H]1CCC[C@@H](C(N)=O)O1", "relative_enthalpy_kj_per_mol": 0}

C6H7NO2 (±0.8 kJ/mol):

{"isomer": "NC(=O)C1=C[C@H]1[C@@H]1CO1", "relative_enthalpy_kj_per_mol": 4}
{"isomer": "NC(=O)C1=C[C@H]1[C@H]1CO1", "relative_enthalpy_kj_per_mol": 0}

C10H10 (±0.8 kJ/mol):

{"isomer": "C#CC[C@H]1[C@H]2C=CC=C[C@H]21", "relative_enthalpy_kj_per_mol": 1}
{"isomer": "C#CC[C@@H]1[C@H]2C=CC=C[C@H]21", "relative_enthalpy_kj_per_mol": 0}

C11H13FN2O2 (±1.1 kJ/mol):

{"isomer": "CN(/C=C\\c1ccc([N+](=O)[O-])cc1)CCF", "relative_enthalpy_kj_per_mol": 19}
{"isomer": "CN(/C=C/c1ccc([N+](=O)[O-])cc1)CCF", "relative_enthalpy_kj_per_mol": 0}